Geometry, calculated (gas phase, Å, at the energy minimum)

**CC(=O)[C@@H]1C[C@@H](C(C)C)OC1=O, C9H14O3**

26
CC(=O)[C@@H]1C[C@@H](C(C)C)OC1=O
O 1.09 0.90 0.29
H 0.01 -0.45 -3.93
H -1.71 1.19 1.73
H -1.60 0.84 -0.65
H -1.25 -0.61 -2.70
H -1.62 -0.88 -0.18
C -0.88 -0.69 2.35
H -1.96 0.00 4.04
H 2.48 -0.79 -2.16
H 2.27 0.49 -3.36
C 2.10 0.23 -2.32
H 0.76 -1.04 -0.30
H 2.67 0.91 -1.69
H -0.27 0.47 4.03
C 0.36 -0.05 -0.54
O 0.82 1.92 2.27
O -0.77 -1.83 1.94
H 0.14 -1.71 -2.70
C -1.09 0.06 -0.08
H -0.72 -1.22 4.41
H 0.25 1.30 -2.16
C -0.95 -0.35 3.81
C 0.40 1.20 1.40
C -0.17 -0.67 -2.88
C 0.61 0.28 -1.99
C -0.95 0.49 1.38

Rotational constants (GHz): 1.689, 0.608, 0.505

**CC(=O)[C@@H]1C[C@H](C(C)C)OC1=O, C9H14O3**

26
CC(=O)[C@@H]1C[C@H](C(C)C)OC1=O
C -0.34 1.22 -1.03
O 1.21 2.93 -0.44
H 1.33 -1.24 1.34
H -0.70 3.42 -2.80
H 0.64 -3.30 0.11
O 0.18 -1.07 -1.00
C -0.43 -0.77 0.28
C 0.28 -1.56 1.36
H 1.01 3.95 -2.74
H 0.55 2.35 -3.42
C 0.34 3.10 -2.65
H -0.22 -0.17 2.96
H -1.47 -1.10 0.21
H 0.75 -3.61 1.85
C 0.21 -3.06 1.08
H 0.18 -1.79 3.50
H -0.83 -3.39 1.10
C 0.21 0.02 -1.80
C -0.35 0.75 0.41
O 0.63 -0.01 -2.92
H -1.17 1.15 0.99
C -0.32 -1.22 2.72
H -1.38 -1.48 2.75
H -1.35 1.38 -1.42
H 0.59 1.04 0.88
C 0.48 2.48 -1.30

Rotational constants (GHz): 1.812, 0.566, 0.464

**CCOc1cncc(/N=C/[C@@H]2SC[C@@H](C(C)(C)B(O)O)S2)c1, C14H21BN2O3S2**

43
CCOc1cncc(/N=C/[C@@H]2SC[C@@H](C(C)(C)B(O)O)S2)c1
C -4.89 3.42 4.69
C -1.68 3.04 4.14
N -0.48 3.54 3.80
H -5.02 1.29 4.96
C 0.39 -1.27 -3.21
C 1.27 -2.00 -2.20
H -3.56 1.99 5.64
O -3.61 1.65 3.60
B 3.36 -1.97 -3.81
H 1.01 1.43 -1.70
S -0.71 -0.17 -2.31
C -0.62 2.34 1.73
O 3.80 -2.58 -4.95
H -5.41 3.67 5.62
H -2.06 3.36 5.10
H 0.65 -2.67 -1.61
H 2.68 -4.02 -1.05
H 0.99 -0.71 -3.92
H 1.13 -4.57 -2.94
H -0.43 0.03 0.64
H 3.80 -2.65 -1.14
C -4.26 2.05 4.81
H -5.60 3.44 3.87
O 3.78 -0.70 -3.57
H 1.16 -3.64 -4.45
H 3.42 -0.35 -2.74
H -0.24 -1.98 -3.75
S 1.90 -0.72 -1.04
H -2.42 1.19 1.41
C 3.29 -3.42 -1.73
N 0.01 2.06 0.49
H -4.14 4.19 4.51
C 2.41 -2.82 -2.84
C 0.59 0.53 -1.26
C -0.01 0.87 0.07
H 2.53 -4.64 -4.01
C -1.86 1.83 2.08
H 0.99 3.63 2.35
C 1.76 -3.98 -3.61
H 4.05 -4.07 -2.16
C -2.40 2.19 3.31
C 0.03 3.21 2.62
H 4.41 -2.02 -5.43

Rotational constants (GHz): 0.671, 0.078, 0.076

**CC(=O)C/C(C[SiH3])=N\O, C5H11NO2Si**

20
CC(=O)C/C(C[SiH3])=N\O
N 1.29 -1.20 -1.10
H 2.25 0.36 1.44
H -0.46 -1.75 0.89
Si 1.43 2.30 0.18
H 1.14 2.61 -1.23
C -1.44 -0.09 -0.09
H 0.26 2.57 1.03
H -3.53 -0.23 -0.49
C 2.01 0.51 0.38
H 0.55 -2.50 -2.21
H 2.92 0.38 -0.20
H -0.23 -0.17 1.65
C -0.28 -0.69 0.69
C -2.75 -0.80 0.01
H -2.65 -1.78 -0.47
H -3.02 -0.98 1.05
O 0.22 -2.07 -1.41
C 1.02 -0.52 -0.05
O -1.28 0.92 -0.73
H 2.55 3.14 0.65

Rotational constants (GHz): 1.781, 1.048, 0.766

**CC(C)[C@@H]1CCS[C@@H](NS(=O)(=O)c2ocnc2O)CC1, C12H20N2O4S2**

40
CC(C)[C@@H]1CCS[C@@H](NS(=O)(=O)c2ocnc2O)CC1
H -3.76 0.80 -2.30
C 1.09 -0.20 -0.73
C -4.65 0.21 -0.78
S -0.65 -0.19 1.99
C -4.17 1.10 0.13
H 4.20 -1.35 0.27
O -2.70 2.26 -1.45
H -0.18 1.46 -1.33
N -1.70 1.98 0.78
H 3.37 -0.48 -2.54
H -6.13 -0.64 1.88
O -4.38 0.09 -2.08
C 2.88 -2.61 -0.84
C 3.42 -1.23 -0.49
C 2.09 -0.69 1.57
H 1.29 1.25 2.20
H 1.75 -1.72 1.63
C -5.55 -0.23 1.06
S -3.03 2.37 -0.06
H 3.69 -3.26 -1.15
C 0.22 1.02 -0.41
H 3.04 -0.64 2.11
H -1.79 2.18 1.76
H 1.17 -0.02 3.40
O -3.52 3.58 0.51
C -0.99 0.72 0.46
C 4.08 -0.60 -1.72
N -5.54 -0.64 -0.17
H 2.38 -3.09 0.01
O -4.76 0.81 1.34
H 0.81 1.80 0.07
C 2.36 -0.29 0.12
C 1.10 0.18 2.33
H 4.89 -1.24 -2.08
H 2.80 0.71 0.14
H 4.50 0.38 -1.48
H 0.50 -1.12 -0.63
H 2.16 -2.56 -1.66
H -1.68 0.07 -0.09
H 1.38 -0.14 -1.78

Rotational constants (GHz): 0.528, 0.145, 0.143

**CC(C)[C@@H]1CCS[C@H](NS(=O)(=O)c2ocnc2O)CC1, C12H20N2O4S2**

40
CC(C)[C@@H]1CCS[C@H](NS(=O)(=O)c2ocnc2O)CC1
C -0.46 2.07 -1.03
H 4.24 0.76 -2.51
N -1.14 -1.58 0.57
H 1.91 1.05 -2.14
C 4.37 0.55 -1.45
S -1.51 0.98 -0.03
C 1.44 -0.35 -0.60
O -2.66 -3.24 -0.39
C 1.92 1.04 -1.04
C 3.62 1.09 0.88
C 3.37 1.33 -0.61
H -3.40 -2.57 3.49
H -0.55 1.80 -2.08
H 4.61 1.43 1.16
N -5.43 -0.52 2.29
O -4.44 -0.82 0.31
O -2.14 -3.23 2.07
H 1.02 2.26 0.50
C 1.00 2.17 -0.58
H 0.12 -0.36 -2.32
C -4.39 -1.41 2.44
H 3.56 0.02 1.11
H -1.92 -1.05 -1.26
H -0.95 3.04 -0.91
H 3.54 2.40 -0.80
C -5.40 -0.22 1.03
H 1.26 -0.35 0.48
H 2.26 -1.05 -0.77
C -1.11 -0.71 -0.61
H 4.27 -0.52 -1.30
C 0.21 -0.85 -1.35
C -3.78 -1.59 1.24
H -6.05 0.45 0.51
O -4.13 -1.94 3.63
H 5.39 0.83 -1.18
H -0.81 -1.15 1.43
H 0.30 -1.92 -1.55
H 2.90 1.60 1.51
H 1.40 3.11 -0.99
S -2.42 -2.55 0.83

Rotational constants (GHz): 0.594, 0.147, 0.137